# Computed bond strengths (isolated molecules, 298.15 K, some bonds left out, machine-learned potential, ±2 kJ/mol)

## CC(=O)OCc1cccc(Oc2ccccc2)c1

bond  radicals formed                                        bond dissociation enthalpy (kJ/mol)
C-O   CC([O])=O + [CH2]c1cccc(Oc2ccccc2)c1                   320.2
C-O   CC(=O)OCc1c[c]ccc1 + [O]c1ccccc1 (phenoxy radical)     340.6
C-O   CC(=O)OCc1cccc([O])c1 + [c]1ccccc1 (phenyl radical)    340.8
C-H   CC(=O)O[CH]c1cccc(Oc2ccccc2)c1 + [H] (hydrogen atom)   361.9
C-C   [CH3] (methyl radical) + O=[C]OCc1cccc(Oc2ccccc2)c1    395.9
C-H   [CH2]C(=O)OCc1cccc(Oc2ccccc2)c1 + [H] (hydrogen atom)  414.8
C-O   C[C]=O (acetyl radical) + [O]Cc1cccc(Oc2ccccc2)c1      419.5
C-C   [CH2]OC(C)=O + [c]1cccc(Oc2ccccc2)c1                   427.6
C-H   CC(=O)OCc1cccc(Oc2c[c]ccc2)c1 + [H] (hydrogen atom)    471.7
C-H   CC(=O)OCc1c[c]cc(Oc2ccccc2)c1 + [H] (hydrogen atom)    472.1
C-H   CC(=O)OCc1[c]c(Oc2ccccc2)ccc1 + [H] (hydrogen atom)    472.6
C-H   CC(=O)OCc1cccc(Oc2cc[c]cc2)c1 + [H] (hydrogen atom)    475.0
C-H   CC(=O)OCc1[c]ccc(Oc2ccccc2)c1 + [H] (hydrogen atom)    475.6
C-H   CC(=O)OCc1cc[c]c(Oc2ccccc2)c1 + [H] (hydrogen atom)    478.1
C-H   CC(=O)OCc1cccc(Oc2[c]cccc2)c1 + [H] (hydrogen atom)    480.6

## CC(=O)NC(CS)N=O

bond  radicals formed                            bond dissociation enthalpy (kJ/mol)
C-N   CC(=O)N[CH]CS + [N]=O                      141.1
C-C   CC(=O)N[CH]N=O + [CH2]S                    225.0
C-N   CC([NH])=O + O=N[CH]CS                     283.5
C-H   CC(=O)N[C](CS)N=O + [H] (hydrogen atom)    290.8
S-H   CC(=O)NC(C[S])N=O + [H] (hydrogen atom)    364.8
C-C   [CH3] (methyl radical) + O=[C]NC(CS)N=O    376.2
C-H   CC(=O)NC([CH]S)N=O + [H] (hydrogen atom)   388.2
C-N   C[C]=O (acetyl radical) + [NH]C(CS)N=O     402.7
C-H   [CH2]C(=O)NC(CS)N=O + [H] (hydrogen atom)  412.1

## CS(=O)(=O)c1nc(C#N)cs1

bond  radicals formed                                   bond dissociation enthalpy (kJ/mol)
C-S   [CH3] (methyl radical) + N#Cc1csc([S](=O)=O)n1    313.0
C-S   C[S](=O)=O + N#Cc1cs[c]n1                         323.1
C-H   [CH2]S(=O)(=O)c1nc(C#N)cs1 + [H] (hydrogen atom)  439.1
C-H   CS(=O)(=O)c1nc(C#N)[c]s1 + [H] (hydrogen atom)    502.3
C-C   CS(=O)(=O)c1n[c]cs1 + [C]#N                       551.8